## Computed electron affinities of radicals (isolated molecules, 298.15 K, from a machine-learned potential, ±2 kJ/mol)

radical,anion,electron affinity (kJ/mol)
[NH]CCCC(Cl)c1ccco1,[NH-]CCCC(Cl)c1ccco1,115.0